Reaction enthalpies from bond strengths, computed (isolated molecules, 298.15 K, bond dissociation enthalpies in kJ/mol, machine-learned potential, ±2 kJ/mol)

Cc1ccc2nc(CN)[nH]c2c1 + hydrogen sulfide, S -> methanethiol, CS + NCc1nc2ccccc2[nH]1
Broken: C-C in Cc1ccc2nc(CN)[nH]c2c1 431.5, S-H in hydrogen sulfide, S 380.5
Formed: C-S in methanethiol, CS 311.1, C-H in NCc1nc2ccccc2[nH]1 473.0
ΔH = 812.0 - 784.1 = 27.9 kJ/mol